Relaxed molecules: calculated positions (Å); atoms in the order of the SMILES, hydrogens last

CC(=O)N[C@@H](C=O)CC(C)C

Bonds of each atom but hydrogen, with their lengths:
C1: C2 1.50, H12 1.08, H13 1.10, H14 1.08
C2: C1 1.50, O3 1.22, N4 1.37
O3: C2 1.22
N4: C2 1.37, C5 1.44, H15 1.01
C5: N4 1.44, C6 1.51, C8 1.53, H16 1.09
C6: C5 1.51, O7 1.21, H17 1.10
O7: C6 1.21
C8: C5 1.53, C9 1.53, H18 1.09, H19 1.10
C9: C8 1.53, C10 1.52, C11 1.52, H20 1.09
C10: C9 1.52, H21 1.10, H22 1.09, H23 1.09
C11: C9 1.52, H24 1.10, H25 1.09, H26 1.08

Double bonds: C2=O3, C6=O7

C5 [C@@H]: H16, C6, C8 clockwise seen from N4

atom x y z
C1 0.67 -0.54 -3.44
C2 0.85 -0.48 -1.95
O3 1.32 -1.40 -1.31
N4 0.46 0.69 -1.36
C5 0.79 0.98 0.01
C6 1.25 2.41 0.11
O7 1.20 3.20 -0.80
C8 -0.39 0.80 0.97
C9 -0.87 -0.65 1.12
C10 0.16 -1.52 1.82
C11 -2.19 -0.66 1.88
H12 1.61 -0.29 -3.92
H13 -0.10 0.16 -3.80
H14 0.40 -1.55 -3.73
H15 0.29 1.49 -1.95
H16 1.61 0.33 0.32
H17 1.60 2.72 1.11
H18 -1.21 1.42 0.61
H19 -0.11 1.18 1.96
H20 -1.04 -1.05 0.12
H21 1.09 -1.58 1.24
H22 0.39 -1.12 2.81
H23 -0.22 -2.53 1.94
H24 -2.05 -0.26 2.89
H25 -2.56 -1.68 1.99
H26 -2.95 -0.07 1.38

Nc1nc(=O)[nH]cc1[SiH3]

Bonds of each atom but hydrogen, with their lengths:
N1: C2 1.35, H10 1.01, H11 1.00
C2: N1 1.35, N3 1.30, C8 1.46
N3: C2 1.30, C4 1.38
C4: N3 1.38, O5 1.21, N6 1.41
O5: C4 1.21
N6: C4 1.41, C7 1.35, H12 1.01
C7: N6 1.35, C8 1.36, H13 1.08
C8: C2 1.46, C7 1.36, Si9 1.86
Si9: C8 1.86, H14 1.47, H15 1.48, H16 1.47

Double bond: C4=O5
Aromatic bonds: C2:N3, C2:C8, N3:C4, C4:N6, N6:C7, C7:C8

atom x y z
N1 -1.82 -0.55 -1.04
C2 -0.86 -0.57 -0.09
N3 -1.00 -1.44 0.87
C4 -0.05 -1.54 1.86
O5 -0.08 -2.33 2.78
N6 1.02 -0.63 1.78
C7 1.17 0.26 0.78
C8 0.26 0.35 -0.22
Si9 0.51 1.53 -1.63
H10 -2.64 -1.11 -0.84
H11 -1.95 0.26 -1.61
H12 1.70 -0.70 2.52
H13 2.05 0.89 0.83
H14 0.84 0.82 -2.88
H15 -0.73 2.30 -1.87
H16 1.60 2.44 -1.26